Electron affinities of radicals, computed (isolated molecules, 298.15 K, ±0.03 eV)

radical: anion; electron affinity (eV)
- C=CCOC[N]C(C)=O: C=CCOC[N-]C(C)=O; 2.931
- [CH2]C(=O)NCOCC=C: C=CCOCNC([CH2-])=O; 1.835
- [CH2]S(=O)(=O)CC=Cc1cccc(S(C)(=O)=O)c1: [CH2-]S(=O)(=O)CC=Cc1cccc(S(C)(=O)=O)c1; 2.735
- CS(=O)(=O)[CH]C=Cc1cccc(S(C)(=O)=O)c1: CS(=O)(=O)[CH-]C=Cc1cccc(S(C)(=O)=O)c1; 2.610
- [CH2]S(=O)(=O)c1cccc(C=CCS(C)(=O)=O)c1: [CH2-]S(=O)(=O)c1cccc(C=CCS(C)(=O)=O)c1; 2.629